## Heats of reaction (computed, gas phase, 298.15 K, from a machine-learned potential, ±0.6 kcal/mol)

reaction	type	reaction enthalpy (kcal/mol)	ΔG (kcal/mol)	log10 K
COC(C)(OC)C(N)=O + O = COC(C)(OC)C(=O)O + N	hydrolysis of the C(=O)-N bond	4.0	4.2	-3.1
COC(C)(OC)C(N)=O + ClCl = COC(C)(OCCl)C(N)=O + Cl	chlorination of a saturated carbon	-30.5	-29.5	21.7
COC(C)(OC)C(N)=O + C = CC(N)=O + COC(C)OC	exchange of groups with methane	4.8	1.0	-0.7
COC(C)(OC)C(N)=O + C = CC + COC(OC)C(N)=O	exchange of groups with methane	8.0	6.5	-4.8
CCc1nc(CO)cs1 + ClCl = CCc1nc(CO)c(Cl)s1 + Cl	chlorination of the aromatic ring	-24.6	-24.1	17.7
CCc1nc(CO)cs1 = CCc1nc(C=O)cs1 + [H][H]	loss of hydrogen from the alcohol	16.1	7.7	-5.6
CCc1nc(CO)cs1 + C = CC + Cc1nc(CO)cs1	exchange of groups with methane	2.7	1.5	-1.1
CCc1nc(CO)cs1 + ClCl = CC(Cl)c1nc(CO)cs1 + Cl	chlorination of a saturated carbon	-28.3	-27.4	20.1
C=CS(=O)(=O)CCCF + Br = O=S(=O)(CCBr)CCCF	addition of hydrogen bromide to the C=C bond	-17.8	-7.7	5.6
C=CS(=O)(=O)CCCF + Cl = O=S(=O)(CCCl)CCCF	addition of hydrogen chloride to the C=C bond	-15.7	-5.1	3.7
C=CS(=O)(=O)CCCF + C=CC=C = O=S(=O)(CCCF)C1CC=CCC1	Diels-Alder reaction with 1,3-butadiene	-43.2	-28.5	20.9
C=CS(=O)(=O)CCCF + [H][H] = CCS(=O)(=O)CCCF	hydrogenation of the C=C bond	-33.6	-25.4	18.6
CS(=O)c1ccc(F)s1 + ClCl = CS(=O)c1cc(Cl)c(F)s1 + Cl	chlorination of the aromatic ring	-25.5	-25.1	18.4
CS(=O)c1ccc(F)s1 + ClCl = O=S(CCl)c1ccc(F)s1 + Cl	chlorination of a saturated carbon	-25.4	-24.9	18.2
CS(=O)c1ccc(F)s1 + O[N+](=O)[O-] = CS(=O)c1sc(F)cc1[N+](=O)[O-] + O	nitration of the aromatic ring with nitric acid	-28.3	-26.4	19.4
CS(=O)c1ccc(F)s1 + ClCl = CS(=O)c1sc(F)cc1Cl + Cl	chlorination of the aromatic ring	-27.4	-26.9	19.7
COCC(=O)CC1CO1 + ClCl = COCC(=O)CC1OC1Cl + Cl	chlorination of a saturated carbon	-31.1	-30.1	22.1
COCC(=O)CC1CO1 + CO = COCC(O)(CC1CO1)OC	addition of methanol to the carbonyl group	-11.8	2.0	-1.5
COCC(=O)CC1CO1 + O = COCC(O)(O)CC1CO1	hydration of the carbonyl group	-9.6	2.9	-2.1
COCC(=O)CC1CO1 + C = CCOC + O=CCC1CO1	exchange of groups with methane	7.6	5.8	-4.2
O=C(CC1CO1)SCO + OO = O=C(CC1CO1)S(=O)CO + O	oxidation of the sulfur atom with hydrogen peroxide	-41.0	-40.1	29.4
O=C(CC1CO1)SCO + C = CC(=O)SCO + CC1CO1	exchange of groups with methane	0.9	-1.6	1.2
O=C(CC1CO1)SCO = O=CSC(=O)CC1CO1 + [H][H]	loss of hydrogen from the alcohol	18.3	8.9	-6.5
O=C(CC1CO1)SCO + ClCl = O=C(CC1(Cl)CO1)SCO + Cl	chlorination of a saturated carbon	-30.9	-29.9	21.9
COC(=O)C=CBr + O = COC(=O)CC(O)Br	addition of water to the C=C bond	-16.1	-4.1	3.0
COC(=O)C=CBr + Cl = COC(=O)C=CCl + Br	exchange of bromine for chlorine	0.9	0.9	-0.7
COC(=O)C=CBr + O = CO + O=C(O)C=CBr	hydrolysis of the C(=O)-O bond	5.3	4.1	-3.0
COC(=O)C=CBr + Br = COC(=O)C(Br)CBr	addition of hydrogen bromide to the C=C bond	-15.2	-4.3	3.2
O=C(O)N(F)CCO = C=CN(F)C(=O)O + O	loss of water	8.6	-2.9	2.1
O=C(O)N(F)CCO + O = O=C(O)O + OCCNF	hydrolysis of the C(=O)-N bond	-1.9	-3.1	2.3
O=C(O)N(F)CCO + CO = COC(=O)N(F)CCO + O	esterification with methanol	-5.1	-4.0	2.9
O=C(O)N(F)CCO = O=CCN(F)C(=O)O + [H][H]	loss of hydrogen from the alcohol	19.5	10.7	-7.9